# Conformers of C=C[C@@H](C)S/C=C/c1ccc(N)cc1 (calculated, isolated molecules, atoms numbered as in the SMILES, hydrogens last, ±0.004 eV)

conformer: shape, relative energy (eV)
- 1: C1-C2-C3-C4 128°; C2-C3-S5-C6 64°; C3-S5-C6-C7 145°; C6-C7-C8-C9 -9°; C10-C11-N12-H26 -26°, 0.000
- 2: C1-C2-C3-C4 129°; C2-C3-S5-C6 64°; C3-S5-C6-C7 139°; C6-C7-C8-C9 -17°; C10-C11-N12-H26 27°, 0.002
- 3: C1-C2-C3-C4 -8°; C2-C3-S5-C6 -63°; C3-S5-C6-C7 -141°; C6-C7-C8-C9 -169°; C10-C11-N12-H26 -26°, 0.012
- 4: C1-C2-C3-C4 -8°; C2-C3-S5-C6 -64°; C3-S5-C6-C7 -144°; C6-C7-C8-C9 6°; C10-C11-N12-H26 -27°, 0.015
- 5: C1-C2-C3-C4 127°; C2-C3-S5-C6 64°; C3-S5-C6-C7 -141°; C6-C7-C8-C9 -167°; C10-C11-N12-H26 26°, 0.024